Calculated enthalpies of isomers (isolated molecules, 298.15 K):

C8H13N5O4S (±1.2 kJ/mol):

isomer: relative enthalpy (kJ/mol)
COC(=O)c1nc(NOC(C)C)n(/C(S)=N\O)n1: 24.6
COC(=O)c1nc(NOC(C)C)n(/C(S)=N/O)n1: 0.0

C11H14FNO (±3 kJ/mol):

CN(C)/C=C/OCc1ccc(F)cc1: 120.1
N[C@](O)(Cc1ccc(F)cc1)C1CC1: 23.7
COc1ccc(/C=C/N(C)CF)cc1: 71.3
COCN(C)/C=C/c1ccc(F)cc1: 83.3
CN(/C=C/c1ccc(F)cc1)CCO: 58.5
C=CC[C@](N)(O)Cc1ccc(F)cc1: 0.0

C8H11NO (±0.8 kJ/mol):

CN(C)/C=C/c1ccco1: 0.0
CN(C)/C=C\c1ccco1: 19.2

C15H14 (±1 kJ/mol):

C#C[C@@H]1C=C[C@H](c2ccc(C)cc2)C=C1: 0.0
C#C[C@@H]1C=C[C@@H](c2ccc(C)cc2)C=C1: 1.1

C10H15N5O4 (±1.2 kJ/mol):

COc1ccnc(/C=N/[C@]2(N)C[C@H](NO)OCO2)n1: 3.4
COc1ccnc(/C=N/[C@]2(N)C[C@@H](NO)OCO2)n1: 0.0
COc1ccnc(/C=N\[C@]2(N)C[C@H](NO)OCO2)n1: 20.9

C6H9NO3 (±1.9 kJ/mol):

CC(=O)N[C@H]1CCC(=O)O1: 26.9
NC[C@H]1C[C@@H](C=O)OC1=O: 123.0
C[C@H]1C[C@@H](C(N)=O)C(=O)O1: 0.0